Computed isomers (isolated molecules, 298.15 K, from a machine-learned potential, ±0.009 eV)

C8H16O2:

isomer,ΔH relative to the lowest isomer listed (eV)
COO/C=C/CC(C)(C)C,0.000
COO/C=C\CC(C)(C)C,0.010

C9H16N2S:

isomer,ΔH relative to the lowest isomer listed (eV)
C1CN[C@@H]2N[C@@H]3CC[C@@H]3[C@H]2SC1,0.000
C1CN[C@@H]2N[C@@H]3CC[C@H]3[C@@H]2SC1,0.888
C1CN[C@@H]2N[C@H]3CC[C@@H]3[C@H]2SC1,0.959
C1CN[C@@H]2N[C@@H]3CC[C@H]3[C@H]2SC1,1.105

C7H9N3:

isomer,ΔH relative to the lowest isomer listed (eV)
CC/C=C/c1cnnnc1,0.000
CC/C=C\c1cnnnc1,0.086

C13H18O:

isomer,ΔH relative to the lowest isomer listed (eV)
OCC[C@@H]1CC[C@H]1Cc1ccccc1,0.000
OCC[C@@H]1CC[C@@H]1Cc1ccccc1,0.086